Tautomers (calculated, isolated molecules, 298.15 K, ±1.2 to 4 kJ/mol)

tautomer A                            tautomer B                            ΔH (A to B) (kJ/mol)  ΔG (A to B) (kJ/mol)
C=C(O)CC=O                            CC(=O)CC=O                            -43.0                 -46.8
CC(O)=CC=O                            CC(=O)CC=O                            20.2                  13.3
C=C(O)C=CO                            CC(=O)CC=O                            -51.3                 -57.4
CC(=O)C=CO                            CC(=O)CC=O                            21.0                  16.0
N#Cc1ccc(C=C([SiH3])S)cc1             N#Cc1ccc(CC([SiH3])=S)cc1             22.1                  21.8
C=C(O)OC1CN(O)CCO1                    CC(=O)OC1CN(O)CCO1                    -97.2                 -100.1
OC(Oc1c[nH]nn1)=C1CCC(OC(F)(F)F)CCO1  O=C(Oc1cnn[nH]1)C1CCC(OC(F)(F)F)CCO1  -75.4                 -75.0
OC(Oc1cnn[nH]1)=C1CCC(OC(F)(F)F)CCO1  O=C(Oc1cnn[nH]1)C1CCC(OC(F)(F)F)CCO1  -99.4                 -97.8
O=C(Oc1cn[nH]n1)C1CCC(OC(F)(F)F)CCO1  O=C(Oc1cnn[nH]1)C1CCC(OC(F)(F)F)CCO1  18.2                  18.0
OC(Oc1cn[nH]n1)=C1CCC(OC(F)(F)F)CCO1  O=C(Oc1cnn[nH]1)C1CCC(OC(F)(F)F)CCO1  -64.0                 -63.3